# Conformers of O=[N+]([O-])CNCc1ccccc1, computed (isolated molecules, atoms numbered as in the SMILES, hydrogens last, machine-learned potential, ±0.4 kJ/mol)

conformer	shape	energy above the lowest (kJ/mol)
1	O1-N2-C4-N5 -25°; N2-C4-N5-C6 -65°; C4-N5-C6-C7 -63°; N5-C6-C7-C8 -62°	0.00
2	O1-N2-C4-N5 -25°; N2-C4-N5-C6 -64°; C4-N5-C6-C7 -178°; N5-C6-C7-C8 63°	2.05
3	O1-N2-C4-N5 -34°; N2-C4-N5-C6 -77°; C4-N5-C6-C7 64°; N5-C6-C7-C8 -95°	7.33
4	O1-N2-C4-N5 -51°; N2-C4-N5-C6 90°; C4-N5-C6-C7 52°; N5-C6-C7-C8 -101°	19.51
5	O1-N2-C4-N5 -147°; N2-C4-N5-C6 -179°; C4-N5-C6-C7 -70°; N5-C6-C7-C8 -48°	21.18